# Conformers of NCCC(=O)C(=O)C[C@@H]1CO1 (computed, isolated molecules, atoms numbered as in the SMILES, hydrogens last, ±0.4 kJ/mol)

conformer: shape, energy above the lowest (kJ/mol)
- 1: H12-N1-C2-C3 176°; N1-C2-C3-C4 -52°; C2-C3-C4-O5 -89°; C3-C4-C6-O7 26°; C4-C6-C8-C9 178°, 0.00
- 2: H12-N1-C2-C3 66°; N1-C2-C3-C4 49°; C2-C3-C4-O5 92°; C3-C4-C6-O7 -31°; C4-C6-C8-C9 -174°, 0.40
- 3: H12-N1-C2-C3 76°; N1-C2-C3-C4 -66°; C2-C3-C4-O5 -3°; C3-C4-C6-O7 7°; C4-C6-C8-C9 179°, 1.41
- 4: H12-N1-C2-C3 167°; N1-C2-C3-C4 66°; C2-C3-C4-O5 3°; C3-C4-C6-O7 -7°; C4-C6-C8-C9 -167°, 1.82
- 5: H12-N1-C2-C3 75°; N1-C2-C3-C4 -67°; C2-C3-C4-O5 2°; C3-C4-C6-O7 14°; C4-C6-C8-C9 63°, 3.05